## Computed conformers (gas phase, atoms numbered as in the SMILES, hydrogens last, machine-learned potential, ±0.1 kcal/mol)

### C[C@@H](O)[Si](C)(C)c1csnc1NC(=O)N[C@@H]1COC[C@H]2CCC[C@H]21

conformer	shape	relative energy (kcal/mol)
1	C1-C2-O3-H29 -47°; C1-C2-Si4-C5 -169°; C2-Si4-C7-C8 135°; N10-C11-N12-C13 -2°; C11-N12-C13-O14 -174°; N15 on C16 equatorial; C21 on C20 axial; C23 on C24 equatorial; hydrogen bond N12-H···O3 1.88 Å; hydrogen bond N15-H···N10 1.91 Å	0.00
2	C1-C2-O3-H29 -68°; C1-C2-Si4-C5 -77°; C2-Si4-C7-C8 -143°; N10-C11-N12-C13 10°; C11-N12-C13-O14 171°; hydrogen bond N12-H···O3 1.85 Å; hydrogen bond N15-H···N10 1.93 Å	5.92
3	C1-C2-O3-H29 -70°; C1-C2-Si4-C5 -77°; C2-Si4-C7-C8 -143°; N10-C11-N12-C13 9°; C11-N12-C13-O14 172°; N15 on C16 axial; C21 on C20 equatorial; C23 on C24 axial; hydrogen bond N12-H···O3 1.86 Å; hydrogen bond N15-H···N10 1.90 Å	6.04
4	C1-C2-O3-H29 -53°; C1-C2-Si4-C5 69°; C2-Si4-C7-C8 127°; N10-C11-N12-C13 20°; C11-N12-C13-O14 4°; N15 on C16 axial; C21 on C20 equatorial; C23 on C24 axial; hydrogen bond N12-H···O3 1.89 Å	6.66
5	C1-C2-O3-H29 53°; C1-C2-Si4-C5 168°; C2-Si4-C7-C8 -123°; N10-C11-N12-C13 3°; C11-N12-C13-O14 178°; hydrogen bond N15-H···N10 1.93 Å	9.35

### C[S@@](=O)COP(=O)(O)O

conformer	shape	relative energy (kcal/mol)
1	C1-S2-C4-O5 -56°; S2-C4-O5-P6 -90°; C4-O5-P6-O7 -38°; O5-P6-O8-H15 -50°; O5-P6-O9-H16 105°; hydrogen bond O8-H···O3 1.70 Å	0.00
2	C1-S2-C4-O5 -58°; S2-C4-O5-P6 -90°; C4-O5-P6-O7 -35°; O5-P6-O8-H15 -84°; O5-P6-O9-H16 -51°; hydrogen bond O9-H···O3 1.71 Å	1.06
3	C1-S2-C4-O5 -52°; S2-C4-O5-P6 -97°; C4-O5-P6-O7 169°; O5-P6-O8-H15 -106°; O5-P6-O9-H16 33°; hydrogen bond O9-H···O3 1.66 Å	1.48
4	C1-S2-C4-O5 -171°; S2-C4-O5-P6 93°; C4-O5-P6-O7 37°; O5-P6-O8-H15 52°; O5-P6-O9-H16 -104°; hydrogen bond O8-H···O3 1.75 Å	1.94

### N#Cc1cc(O)c2cc(F)c(OC(F)(F)F)cc2c1NCCN

conformer	shape	relative energy (kcal/mol)
1	C4-C5-O6-H25 1°; C9-C11-O12-C13 96°; C11-O12-C13-F14 -58°; C18-C19-N20-C21 69°; C19-N20-C21-C22 -158°	0.00
2	C4-C5-O6-H25 -1°; C9-C11-O12-C13 97°; C11-O12-C13-F14 -174°; C18-C19-N20-C21 -76°; C19-N20-C21-C22 170°	1.59
3	C4-C5-O6-H25 0°; C9-C11-O12-C13 68°; C11-O12-C13-F14 -113°; C18-C19-N20-C21 80°; C19-N20-C21-C22 173°	2.31
4	C4-C5-O6-H25 1°; C9-C11-O12-C13 -176°; C11-O12-C13-F14 59°; C18-C19-N20-C21 -130°; C19-N20-C21-C22 51°	3.30
5	C4-C5-O6-H25 -1°; C9-C11-O12-C13 -171°; C11-O12-C13-F14 175°; C18-C19-N20-C21 -177°; C19-N20-C21-C22 75°	3.52

### C=C[C@@H](F)OC(=O)C[N+](=O)[O-]

conformer	shape	relative energy (kcal/mol)
1	C1-C2-C3-F4 122°; C2-C3-O5-C6 156°; C3-O5-C6-O7 -4°; O5-C6-C8-N9 169°; C6-C8-N9-O10 -79°	0.00
2	C1-C2-C3-F4 120°; C2-C3-O5-C6 158°; C3-O5-C6-O7 0°; O5-C6-C8-N9 36°; C6-C8-N9-O10 64°	0.08
3	C1-C2-C3-F4 120°; C2-C3-O5-C6 159°; C3-O5-C6-O7 1°; O5-C6-C8-N9 44°; C6-C8-N9-O10 -126°	0.11
4	C1-C2-C3-F4 -134°; C2-C3-O5-C6 154°; C3-O5-C6-O7 1°; O5-C6-C8-N9 32°; C6-C8-N9-O10 60°	0.18
5	C1-C2-C3-F4 5°; C2-C3-O5-C6 157°; C3-O5-C6-O7 -4°; O5-C6-C8-N9 173°; C6-C8-N9-O10 93°	0.29

### C(#CC1C[C@@H]2CCCC[C@H]2C1)c1ccccn1

conformer	shape	relative energy (kcal/mol)
1	C4 on C5 equatorial; C11 on C10 equatorial	0.00
2	C4 on C5 equatorial; C11 on C10 equatorial	0.16
3	differs in other angles	6.22
4	differs in other angles	6.24

### C(#C[C@H]1C[C@H]2CCCC[C@H]2C1)c1ccccn1

conformer	shape	relative energy (kcal/mol)
1	C4 on C5 axial; C11 on C10 equatorial	0.00
2	differs in other angles	2.69